Relaxed molecules, calculated positions (Å). Atoms in the order of the SMILES, hydrogens last

**C=CC[C@@H]1C=C[C@H](c2ccc(C#N)cc2)C=C1**

32
C=CC[C@@H]1C=C[C@H](c2ccc(C#N)cc2)C=C1
C 1.132 -3.006 1.198
C 1.842 -2.108 0.515
C 2.914 -1.252 1.109
C 2.589 0.258 1.067
C 1.416 0.590 1.937
C 0.332 1.242 1.521
C 0.132 1.720 0.111
C -1.142 1.147 -0.485
C -1.362 -0.232 -0.464
C -2.504 -0.774 -1.031
C -3.449 0.068 -1.626
C -4.632 -0.489 -2.214
N -5.586 -0.943 -2.691
C -3.242 1.446 -1.647
C -2.090 1.975 -1.078
C 1.309 1.387 -0.765
C 2.393 0.739 -0.339
H 0.369 -3.604 0.720
H 1.302 -3.169 2.254
H 1.641 -1.968 -0.542
H 3.850 -1.410 0.565
H 3.089 -1.547 2.146
H 3.470 0.764 1.478
H 1.475 0.270 2.972
H -0.475 1.442 2.216
H 0.010 2.809 0.124
H -0.632 -0.880 0.003
H -2.675 -1.840 -1.016
H -3.978 2.092 -2.105
H -1.931 3.046 -1.095
H 1.241 1.698 -1.800
H 3.194 0.532 -1.040

**CC[C@H](O)/C=C/C#N**

17
CC[C@H](O)/C=C/C#N
C 0.524 -2.339 -0.812
C -0.247 -1.029 -0.734
C 0.532 0.070 -0.014
O 0.791 -0.259 1.339
C -0.223 1.356 -0.046
C -0.592 2.027 1.049
C -1.332 3.248 0.958
N -1.930 4.238 0.897
H -0.043 -3.090 -1.358
H 0.721 -2.749 0.178
H 1.477 -2.204 -1.324
H -0.480 -0.679 -1.742
H -1.194 -1.172 -0.211
H 1.481 0.225 -0.546
H 1.337 -1.045 1.358
H -0.483 1.735 -1.026
H -0.340 1.666 2.034